## Deprotonation enthalpies (calculated, gas phase, 298.15 K, from a machine-learned potential, ±2 kJ/mol)

### CC(C)(CO)S(C)(=O)=O

| ion formed | atom | deprotonation enthalpy (kJ/mol) |
| --- | --- | --- |
| CC(C)(C[O-])S(C)(=O)=O | O | 1495 |
| [CH2-]S(=O)(=O)C(C)(C)CO | C | 1500 |

### NCC1CSC2CCCC12[N+](=O)[O-]

| ion formed | atom | deprotonation enthalpy (kJ/mol) |
| --- | --- | --- |
| [NH-]CC1CSC2CCCC12[N+](=O)[O-] | N | 1597 |

### NCc1cccc(C(=O)OCF)c1

| ion formed | atom | deprotonation enthalpy (kJ/mol) |
| --- | --- | --- |
| [NH-]Cc1cccc(C(=O)OCF)c1 | N | 1608 |